# Conformers of CC(=O)N[C@H]1CCC[C@H]1N(C)C(=O)[C@H]1C[C@H](S(N)(=O)=O)NS1, computed (isolated molecules, atoms numbered as in the SMILES, hydrogens last, from a machine-learned potential, ±0.4 kJ/mol)

| conformer | shape | energy above the lowest (kJ/mol) |
| --- | --- | --- |
| 1 | C1-C2-N4-C5 -16°; C2-N4-C5-C6 159°; C8-C9-N10-C11 -115°; C9-N10-C12-O13 1°; N10-C12-C14-C15 179°; hydrogen bond N4-H···O13 2.13 Å; hydrogen bond N21-H···O3 1.93 Å | 0.0 |
| 2 | C1-C2-N4-C5 180°; C2-N4-C5-C6 148°; C8-C9-N10-C11 -145°; C9-N10-C12-O13 3°; N10-C12-C14-C15 164°; hydrogen bond N4-H···O13 2.25 Å | 2.6 |
| 3 | C1-C2-N4-C5 179°; C2-N4-C5-C6 149°; C8-C9-N10-C11 -145°; C9-N10-C12-O13 4°; N10-C12-C14-C15 160°; hydrogen bond N4-H···O13 2.22 Å | 11.4 |
| 4 | C1-C2-N4-C5 169°; C2-N4-C5-C6 85°; C8-C9-N10-C11 58°; C9-N10-C12-O13 -172°; N10-C12-C14-C15 167° | 15.6 |
| 5 | C1-C2-N4-C5 -170°; C2-N4-C5-C6 -64°; C8-C9-N10-C11 2°; C9-N10-C12-O13 4°; N10-C12-C14-C15 159° | 32.3 |